Electron affinities of radicals (computed, isolated molecules, 298.15 K, machine-learned potential, ±0.5 kcal/mol):

| radical | anion | electron affinity (kcal/mol) |
| --- | --- | --- |
| COC(=O)[C]1CC(OC)CO1 | COC(=O)[C-]1CC(OC)CO1 | 24.8 |
| [C]#CCOC(=O)NCN | [C-]#CCOC(=O)NCN | 79.0 |
| C#CCOC(=O)[N]CN | C#CCOC(=O)[N-]CN | 69.2 |
| C#CCOC(=O)NC[NH] | C#CCOC(=O)NC[NH-] | 35.2 |
| CCc1cccc(C(=O)[CH]c2ccccc2)c1 | CCc1cccc(C(=O)[CH-]c2ccccc2)c1 | 52.3 |
| [CH2]S(=O)(=O)N1CCC(C(C)(C)C)CC1 | [CH2-]S(=O)(=O)N1CCC(C(C)(C)C)CC1 | 51.0 |